# Geometry and vibrations of COC[P@](C)c1cnnc(CBr)c1, C8H12BrN2OP (calculated, isolated molecules, Å, at the energy minimum)

Vibrational wavenumbers, cm⁻¹: 17, 28, 41, 74, 97, 104, 153, 180, 186, 224, 232, 245, 265, 324, 351, 388, 423, 456, 519, 604, 669, 698, 722, 750, 772, 836, 883, 896, 917, 926, 940, 965, 989, 1036, 1110, 1123, 1144, 1151, 1183, 1214, 1218, 1246, 1256, 1290, 1322, 1344, 1396, 1444, 1466, 1470, 1477, 1481, 1490, 1498, 1515, 1562, 1618, 2976, 3002, 3020, 3045, 3064, 3112, 3130, 3144, 3147, 3181, 3192, 3207
Zero-point energy: 121.7 kcal/mol
Entropy at 298.15 K (vibrations below 60 cm^-1 counted as 60): 517.4 J/(mol K)
Rotational constants (GHz): 0.685, 0.339, 0.256

25
C8H12BrN2OP
C 1.974 -1.276 1.962
O 1.579 -0.777 0.700
C 1.277 -1.812 -0.205
P 0.532 -1.178 -1.770
C 1.697 0.190 -2.136
C -0.878 -0.259 -1.042
C -2.183 -0.693 -1.317
N -3.284 -0.134 -0.826
N -3.172 0.910 -0.006
C -1.963 1.378 0.300
C -1.949 2.547 1.227
Br -1.183 2.044 2.952
C -0.779 0.831 -0.200
H 2.157 -0.418 2.602
H 2.886 -1.874 1.880
H 1.184 -1.892 2.401
H 2.182 -2.376 -0.470
H 0.564 -2.520 0.234
H 1.290 0.791 -2.948
H 2.636 -0.246 -2.475
H 1.894 0.820 -1.272
H -2.355 -1.537 -1.973
H -2.958 2.887 1.421
H -1.325 3.356 0.864
H 0.177 1.238 0.098